Bond dissociation enthalpies, calculated (gas phase, 298.15 K, some bonds left out, from a machine-learned potential, ±2 kJ/mol)

CC(C)COC(=O)C(N)F:

bond	radicals formed	bond dissociation enthalpy (kJ/mol)
N-H	CC(C)COC(=O)C([NH])F + hydrogen atom, [H]	443.1
C-H	[CH2]C(C)COC(=O)C(N)F + hydrogen atom, [H]	427.5
C-O	CC(C)C[O] + NC(F)[C]=O	421.6
C-H	CC(C)[CH]OC(=O)C(N)F + hydrogen atom, [H]	413.8
C-F	CC(C)COC(=O)[CH]N + fluorine atom, [F]	410.9
C-H	C[C](C)COC(=O)C(N)F + hydrogen atom, [H]	406.2
C-O	[CH2]C(C)C + NC(F)C([O])=O	389.9
C-C	CC(C)CO[C]=O + N[CH]F	375.5
C-C	methyl radical, [CH3] + C[CH]COC(=O)C(N)F	374.9
C-C	isopropyl radical, C[CH]C + [CH2]OC(=O)C(N)F	373.5
C-N	CC(C)COC(=O)[CH]F + amino radical, [NH2]	371.5
C-H	CC(C)COC(=O)[C](N)F + hydrogen atom, [H]	370.4

CC(C)COC(=O)C(N)O:

bond	radicals formed	bond dissociation enthalpy (kJ/mol)
O-H	CC(C)COC(=O)C(N)[O] + hydrogen atom, [H]	456.8
N-H	CC(C)COC(=O)C([NH])O + hydrogen atom, [H]	432.5
C-H	[CH2]C(C)COC(=O)C(N)O + hydrogen atom, [H]	427.2
C-O	CC(C)C[O] + NC(O)[C]=O	427.0
C-H	CC(C)[CH]OC(=O)C(N)O + hydrogen atom, [H]	414.6
C-H	C[C](C)COC(=O)C(N)O + hydrogen atom, [H]	408.4
C-C	methyl radical, [CH3] + C[CH]COC(=O)C(N)O	375.7
C-C	isopropyl radical, C[CH]C + [CH2]OC(=O)C(N)O	374.5
C-C	CC(C)CO[C]=O + N[CH]O	369.9
C-O	CC(C)COC(=O)[CH]N + hydroxyl radical, [OH]	337.6
C-H	CC(C)COC(=O)[C](N)O + hydrogen atom, [H]	332.7
C-N	CC(C)COC(=O)[CH]O + amino radical, [NH2]	318.0

CC(C)COC(=O)C(N)S:

bond	radicals formed	bond dissociation enthalpy (kJ/mol)
C-H	[CH2]C(C)COC(=O)C(N)S + hydrogen atom, [H]	426.7
N-H	CC(C)COC(=O)C([NH])S + hydrogen atom, [H]	424.7
C-O	CC(C)C[O] + NC(S)[C]=O	423.9
C-H	CC(C)[CH]OC(=O)C(N)S + hydrogen atom, [H]	413.5
C-H	C[C](C)COC(=O)C(N)S + hydrogen atom, [H]	409.8
C-C	isopropyl radical, C[CH]C + [CH2]OC(=O)C(N)S	377.0
C-C	methyl radical, [CH3] + C[CH]COC(=O)C(N)S	374.6
S-H	CC(C)COC(=O)C(N)[S] + hydrogen atom, [H]	369.7
C-C	CC(C)CO[C]=O + N[CH]S	347.0
C-H	CC(C)COC(=O)[C](N)S + hydrogen atom, [H]	335.7
C-N	CC(C)COC(=O)[CH]S + amino radical, [NH2]	304.4
C-S	CC(C)COC(=O)[CH]N + sulfanyl radical, [SH]	235.6

CC(N)C(=O)OCBr:

bond	radicals formed	bond dissociation enthalpy (kJ/mol)
C-H	[CH2]C(N)C(=O)OCBr + hydrogen atom, [H]	429.5
N-H	CC([NH])C(=O)OCBr + hydrogen atom, [H]	425.2
C-H	CC(N)C(=O)O[CH]Br + hydrogen atom, [H]	417.1
C-O	CC(N)[C]=O + [O]CBr	401.4
C-C	C[CH]N + O=[C]OCBr	367.5
C-N	C[CH]C(=O)OCBr + amino radical, [NH2]	341.7
C-H	C[C](N)C(=O)OCBr + hydrogen atom, [H]	326.1
C-C	methyl radical, [CH3] + N[CH]C(=O)OCBr	294.1
C-Br	[CH2]OC(=O)C(C)N + bromine atom, [Br]	285.9

CC(N)C(=O)OCC#N:

bond	radicals formed	bond dissociation enthalpy (kJ/mol)
C-C	[CH2]OC(=O)C(C)N + [C]#N	478.5
C-H	[CH2]C(N)C(=O)OCC#N + hydrogen atom, [H]	429.8
N-H	CC([NH])C(=O)OCC#N + hydrogen atom, [H]	426.7
C-O	CC(N)[C]=O + N#CC[O]	416.5
C-H	CC(N)C(=O)O[CH]C#N + hydrogen atom, [H]	378.8
C-C	C[CH]N + N#CCO[C]=O	370.6
C-N	C[CH]C(=O)OCC#N + amino radical, [NH2]	332.6
C-H	C[C](N)C(=O)OCC#N + hydrogen atom, [H]	326.0

CC(N)C(=O)OCC1CC1:

bond	radicals formed	bond dissociation enthalpy (kJ/mol)
C-H	CC(N)C(=O)OCC1[CH]C1 + hydrogen atom, [H]	456.1
C-H	CC(N)C(=O)OC[C]1CC1 + hydrogen atom, [H]	449.2
C-H	[CH2]C(N)C(=O)OCC1CC1 + hydrogen atom, [H]	428.5
N-H	CC([NH])C(=O)OCC1CC1 + hydrogen atom, [H]	423.2
C-O	CC(N)[C]=O + [O]CC1CC1	415.3
C-C	[CH2]OC(=O)C(C)N + [CH]1CC1	414.7
C-H	CC(N)C(=O)O[CH]C1CC1 + hydrogen atom, [H]	403.9
C-C	C[CH]N + O=[C]OCC1CC1	360.4
C-N	C[CH]C(=O)OCC1CC1 + amino radical, [NH2]	335.7
C-H	C[C](N)C(=O)OCC1CC1 + hydrogen atom, [H]	331.9
C-C	methyl radical, [CH3] + N[CH]C(=O)OCC1CC1	299.5